## Conformers (computed, gas phase, atoms numbered as in the SMILES, hydrogens last, ±0.1 kcal/mol)

### NCSC[C@H]1CO1

{"conformer": "1", "shape": "H8-N1-C2-S3 -54°; N1-C2-S3-C4 -80°; C2-S3-C4-C5 75°; S3-C4-C5-C6 -152°; hydrogen bond N1-H···O7 2.10 Å", "delta_e_kcal_per_mol": 0.00}
{"conformer": "2", "shape": "H8-N1-C2-S3 -53°; N1-C2-S3-C4 -66°; C2-S3-C4-C5 -69°; S3-C4-C5-C6 99°", "delta_e_kcal_per_mol": 1.55}
{"conformer": "3", "shape": "H8-N1-C2-S3 70°; N1-C2-S3-C4 64°; C2-S3-C4-C5 78°; S3-C4-C5-C6 -147°", "delta_e_kcal_per_mol": 1.86}
{"conformer": "4", "shape": "H8-N1-C2-S3 -57°; N1-C2-S3-C4 174°; C2-S3-C4-C5 67°; S3-C4-C5-C6 -150°", "delta_e_kcal_per_mol": 2.08}
{"conformer": "5", "shape": "H8-N1-C2-S3 -62°; N1-C2-S3-C4 -174°; C2-S3-C4-C5 -72°; S3-C4-C5-C6 98°", "delta_e_kcal_per_mol": 2.56}

### NCSCC=O

{"conformer": "1", "shape": "H7-N1-C2-S3 49°; N1-C2-S3-C4 53°; C2-S3-C4-C5 60°; S3-C4-C5-O6 -100°", "delta_e_kcal_per_mol": 0.00}
{"conformer": "2", "shape": "H7-N1-C2-S3 54°; N1-C2-S3-C4 74°; C2-S3-C4-C5 -77°; S3-C4-C5-O6 110°", "delta_e_kcal_per_mol": 0.72}
{"conformer": "3", "shape": "H7-N1-C2-S3 62°; N1-C2-S3-C4 179°; C2-S3-C4-C5 71°; S3-C4-C5-O6 -106°", "delta_e_kcal_per_mol": 1.89}
{"conformer": "4", "shape": "H7-N1-C2-S3 142°; N1-C2-S3-C4 50°; C2-S3-C4-C5 62°; S3-C4-C5-O6 -98°", "delta_e_kcal_per_mol": 2.25}
{"conformer": "5", "shape": "H7-N1-C2-S3 -54°; N1-C2-S3-C4 96°; C2-S3-C4-C5 -66°; S3-C4-C5-O6 13°; hydrogen bond N1-H···O6 2.16 Å", "delta_e_kcal_per_mol": 2.38}

### NCSCCC(=O)O

{"conformer": "1", "shape": "H9-N1-C2-S3 48°; N1-C2-S3-C4 59°; C2-S3-C4-C5 74°; S3-C4-C5-C6 -85°; C4-C5-C6-O7 -23°; hydrogen bond N1-H···O7 2.24 Å", "delta_e_kcal_per_mol": 0.00}
{"conformer": "2", "shape": "H9-N1-C2-S3 53°; N1-C2-S3-C4 68°; C2-S3-C4-C5 180°; S3-C4-C5-C6 179°; C4-C5-C6-O7 2°", "delta_e_kcal_per_mol": 1.56}
{"conformer": "3", "shape": "H9-N1-C2-S3 -173°; N1-C2-S3-C4 89°; C2-S3-C4-C5 -54°; S3-C4-C5-C6 -63°; C4-C5-C6-O7 -82°; hydrogen bond O8-H···N1 1.85 Å", "delta_e_kcal_per_mol": 2.00}
{"conformer": "4", "shape": "H9-N1-C2-S3 -64°; N1-C2-S3-C4 -56°; C2-S3-C4-C5 -67°; S3-C4-C5-C6 -174°; C4-C5-C6-O7 3°", "delta_e_kcal_per_mol": 2.20}
{"conformer": "5", "shape": "H9-N1-C2-S3 64°; N1-C2-S3-C4 57°; C2-S3-C4-C5 64°; S3-C4-C5-C6 61°; C4-C5-C6-O7 49°", "delta_e_kcal_per_mol": 2.24}

### NCSCCCl

{"conformer": "1", "shape": "H7-N1-C2-S3 176°; N1-C2-S3-C4 -67°; C2-S3-C4-C5 87°; S3-C4-C5-Cl6 178°", "delta_e_kcal_per_mol": 0.00}
{"conformer": "2", "shape": "H7-N1-C2-S3 -57°; N1-C2-S3-C4 174°; C2-S3-C4-C5 79°; S3-C4-C5-Cl6 -180°", "delta_e_kcal_per_mol": 0.48}
{"conformer": "3", "shape": "H7-N1-C2-S3 53°; N1-C2-S3-C4 69°; C2-S3-C4-C5 -177°; S3-C4-C5-Cl6 179°", "delta_e_kcal_per_mol": 0.51}
{"conformer": "4", "shape": "H7-N1-C2-S3 -59°; N1-C2-S3-C4 -100°; C2-S3-C4-C5 87°; S3-C4-C5-Cl6 -76°", "delta_e_kcal_per_mol": 0.56}
{"conformer": "5", "shape": "H7-N1-C2-S3 63°; N1-C2-S3-C4 55°; C2-S3-C4-C5 54°; S3-C4-C5-Cl6 60°", "delta_e_kcal_per_mol": 1.30}

### NCSCCO

{"conformer": "1", "shape": "H7-N1-C2-S3 -177°; N1-C2-S3-C4 -80°; C2-S3-C4-C5 72°; S3-C4-C5-O6 -76°; C4-C5-O6-H15 64°; hydrogen bond O6-H···N1 1.87 Å", "delta_e_kcal_per_mol": 0.00}
{"conformer": "2", "shape": "H7-N1-C2-S3 68°; N1-C2-S3-C4 -68°; C2-S3-C4-C5 -75°; S3-C4-C5-O6 -59°; C4-C5-O6-H15 50°", "delta_e_kcal_per_mol": 2.18}
{"conformer": "3", "shape": "H7-N1-C2-S3 65°; N1-C2-S3-C4 -67°; C2-S3-C4-C5 -147°; S3-C4-C5-O6 65°; C4-C5-O6-H15 -52°", "delta_e_kcal_per_mol": 3.04}
{"conformer": "4", "shape": "H7-N1-C2-S3 -59°; N1-C2-S3-C4 178°; C2-S3-C4-C5 100°; S3-C4-C5-O6 -55°; C4-C5-O6-H15 63°", "delta_e_kcal_per_mol": 3.74}
{"conformer": "5", "shape": "H7-N1-C2-S3 -49°; N1-C2-S3-C4 -56°; C2-S3-C4-C5 -62°; S3-C4-C5-O6 78°; C4-C5-O6-H15 101°", "delta_e_kcal_per_mol": 4.47}

### NCSCN

{"conformer": "1", "shape": "H6-N1-C2-S3 62°; N1-C2-S3-C4 77°; C2-S3-C4-N5 -65°; S3-C4-N5-H12 179°", "delta_e_kcal_per_mol": 0.00}
{"conformer": "2", "shape": "H6-N1-C2-S3 53°; N1-C2-S3-C4 69°; C2-S3-C4-N5 70°; S3-C4-N5-H12 -66°", "delta_e_kcal_per_mol": 0.32}
{"conformer": "3", "shape": "H6-N1-C2-S3 -65°; N1-C2-S3-C4 72°; C2-S3-C4-N5 -178°; S3-C4-N5-H12 -59°", "delta_e_kcal_per_mol": 1.45}
{"conformer": "4", "shape": "H6-N1-C2-S3 62°; N1-C2-S3-C4 -180°; C2-S3-C4-N5 65°; S3-C4-N5-H12 64°", "delta_e_kcal_per_mol": 2.15}
{"conformer": "5", "shape": "H6-N1-C2-S3 60°; N1-C2-S3-C4 65°; C2-S3-C4-N5 -80°; S3-C4-N5-H12 66°", "delta_e_kcal_per_mol": 2.44}